Calculated reaction enthalpies from bond strengths (gas phase, 298.15 K, bond dissociation enthalpies in kJ/mol, from a machine-learned potential, ±2 kJ/mol)

CSCNCC(N)=O + Cl → NC(=O)CNCCl + CS; broken C-S in CSCNCC(N)=O 280.5, Cl-H in Cl 431.1; formed C-Cl in NC(=O)CNCCl 339.9, S-H in CS 360.3; ΔH 711.6 - 700.2 = 11.4 kJ/mol